A relaxed molecule: calculated positions (Å); atoms in no particular order

Positions:
C1 -1.271 -0.122 2.542
H2 0.457 0.972 -3.657
H3 -0.099 2.241 -2.558
S4 2.049 -0.411 0.287
H5 2.248 0.295 -1.993
H6 0.975 -2.383 -0.598
H7 -1.120 -1.173 2.762
C8 1.564 0.525 -1.174
C9 1.998 -2.083 -0.379
H10 2.621 -2.157 -1.268
C11 -2.084 0.173 1.309
H12 -0.033 -0.739 -1.884
C13 -0.207 1.190 -2.823
O14 -1.275 -1.502 -0.205
C15 -0.288 0.835 3.031
O16 -1.559 0.685 3.680
H17 2.403 -2.737 0.390
H18 0.561 0.486 3.602
H19 -2.245 1.246 1.234
H20 -0.156 1.767 2.496
C21 -1.345 -0.338 0.102
O22 -0.752 0.668 -0.567
C23 0.135 0.308 -1.643
H24 -3.043 -0.339 1.367
H25 1.701 1.574 -0.907
H26 -1.232 1.016 -3.143

Bonds of each atom but hydrogen, with their lengths:
C1: H7 1.084, C11 1.506, C15 1.456, O16 1.425
S4: C8 1.802, C9 1.800
C8: S4 1.802, H5 1.092, C23 1.520, H25 1.091
C9: S4 1.800, H6 1.088, H10 1.088, H17 1.088
C11: C1 1.506, H19 1.088, C21 1.505, H24 1.089
C13: H2 1.088, H3 1.089, C23 1.512, H26 1.088
O14: C21 1.206
C15: C1 1.456, O16 1.435, H18 1.081, H20 1.083
O16: C1 1.425, C15 1.435
C21: C11 1.505, O14 1.206, O22 1.346
O22: C21 1.346, C23 1.440
C23: C8 1.520, H12 1.087, C13 1.512, O22 1.440

Double bond: O14=C21

SMILES: CSC[C@H](C)OC(=O)C[C@H]1CO1

Atoms in the order of the SMILES: C9, S4, C8, C23, C13, O22, C21, O14, C11, C1, C15, O16